## Isomers (calculated, gas phase, 298.15 K, machine-learned potential, ±0.2 kcal/mol)

### C13H14FNO

isomer,relative enthalpy (kcal/mol)
C=C[C@H](N/C=C\[C@H]1CO1)c1ccc(F)cc1,0.0
C=C[C@H](N/C=C\[C@@H]1CO1)c1ccc(F)cc1,0.3
C=C[C@H](N/C=C/[C@@H]1CO1)c1ccc(F)cc1,0.3
C=C[C@H](N/C=C/[C@H]1CO1)c1ccc(F)cc1,0.5

### C9H7BrFNO2

isomer,relative enthalpy (kcal/mol)
O=C(CBr)O/N=C/c1ccc(F)cc1,0.0
O=C(CBr)O/N=C\c1ccc(F)cc1,2.2

### C4H5ClN2

isomer,relative enthalpy (kcal/mol)
N#CC/N=C/CCl,0.0
N#CC/N=C\CCl,3.1

### C15H24BNO6

isomer,relative enthalpy (kcal/mol)
COC(=O)[C@]12NC[C@H](C#CB(O)O)C[C@@H]1[C@@H](OC)CCC[C@H]2O,0.0
COC(=O)[C@]12NC[C@H](C#CB(O)O)C[C@@H]1[C@@H](OC)CCC[C@@H]2O,0.0
COC(=O)[C@]12NC[C@@H](C#CB(O)O)C[C@H]1[C@H](OC)CCC[C@@H]2O,0.9
COC(=O)[C@]12NC[C@@H](C#CB(O)O)C[C@H]1[C@@H](OC)CCC[C@@H]2O,2.0

### C13H22FNO2

isomer,relative enthalpy (kcal/mol)
OCC[C@H]1C[C@H]2[C@H](CCC[C@@H]2/C=N/O)C[C@H]1F,0.0
OCC[C@H]1C[C@H]2[C@H](CCC[C@@H]2/C=N\O)C[C@H]1F,0.7
OCC[C@H]1C[C@H]2[C@H](CCC[C@H]2/C=N/O)C[C@H]1F,2.6
OCC[C@H]1C[C@H]2[C@H](CCC[C@H]2/C=N\O)C[C@H]1F,3.4

### C5H6O4

isomer,relative enthalpy (kcal/mol)
CC(=O)[C@H]1O[C@@H]1C(=O)O,0.0
CC(=O)[C@H]1O[C@H]1C(=O)O,0.8